Acidities, calculated (isolated molecules, 298.15 K, ±0.02 eV):

CCC1CCCC(C)N1:

ion formed: atom, deprotonation enthalpy (eV)
- CCC1CCCC(C)[N-]1: N, 16.738

CCC1CCCC(O)N1:

- CCC1CCCC([O-])N1: O, 16.035
- CCC1CCCC(O)[N-]1: N, 16.420

CCC1CCCC(S)N1:

- CCC1CCCC([S-])N1: S, 15.169

CCC1CCCC([N+](=O)[O-])N1:

- CCC1CCC[C-]([N+](=O)[O-])N1: C, 15.310

CN(C)C1CCCC(C#N)N1:

- CN(C)C1CCCC(C#N)[N-]1: N, 16.081
- CN(C)C1CCC[C-](C#N)N1: C, 16.225